Enthalpies of isomers of C6H8O3, calculated (gas phase, 298.15 K, ±0.008 eV):

isomer,ΔH relative to the lowest isomer listed (eV)
O=C[C@H]1CC[C@H]1C(=O)O,0.067
O=C[C@H]1CC[C@@H]1C(=O)O,0.000